# Geometry and vibrations of O=C1[C@@H](Cc2ccccc2)CC[C@@H]1O, C12H14O2 (calculated, isolated molecules, Å, at the energy minimum)

28
O=C1[C@@H](Cc2ccccc2)CC[C@@H]1O C12H14O2
O 2.2202 0.5637 -1.5901
C -0.0602 1.2083 -1.9966
O 0.3707 2.1796 -2.9062
H 0.8575 -1.7727 -1.9964
H -1.5322 -1.8026 -1.8476
H -1.3470 -1.8465 1.6973
C 0.8725 -1.6074 0.1399
C -0.7618 -0.9729 1.9556
C -1.1269 0.2547 -2.5113
H -0.8426 -0.0870 -3.5082
C 1.1745 0.4054 1.6262
C 0.4521 -1.0909 -1.2422
H -0.4278 1.6697 -1.0659
H 1.9597 -1.6927 0.1487
C -1.1969 -0.1267 2.9698
H -2.1113 0.7114 -2.5707
C 0.4244 -0.7168 1.2677
C -0.4462 0.9919 3.3126
C -1.0506 -0.8939 -1.4930
H -2.1179 -0.3432 3.4926
H 1.3212 2.2744 -2.7707
H 1.3368 2.1161 2.9061
H 0.4637 -2.6094 0.2776
H -0.7802 1.6498 4.1021
H -1.5451 -0.5929 -0.5684
C 1.0485 0.2659 -1.5773
C 0.7421 1.2540 2.6392
H 2.1027 0.6108 1.1092

Vibrational wavenumbers, cm⁻¹: 30, 40, 84, 92, 174, 182, 242, 256, 345, 352, 377, 414, 440, 484, 494, 551, 570, 607, 629, 713, 724, 749, 777, 807, 865, 885, 899, 938, 950, 966, 992, 997, 1008, 1018, 1046, 1055, 1076, 1112, 1126, 1158, 1173, 1196, 1201, 1203, 1228, 1238, 1274, 1276, 1315, 1321, 1343, 1346, 1368, 1374, 1395, 1418, 1489, 1489, 1502, 1513, 1534, 1632, 1654, 1796, 2950, 3029, 3049, 3055, 3061, 3097, 3117, 3129, 3169, 3180, 3188, 3198, 3209, 3756
Zero-point energy: 620 kJ/mol
Entropy at 298.15 K (vibrations below 60 cm^-1 counted as 60): 457.9 J/(mol K)
Rotational constants (GHz): 1.176, 0.474, 0.446